**Calculated enthalpies of isomers (gas phase, 298.15 K)**

**C8H14N2O3 (±0.2 kcal/mol)**

isomer: relative enthalpy (kcal/mol)
CC(=O)N[C@H]1CC[C@@H]([N+](=O)[O-])CC1: 0.0
CC(=O)N[C@H]1CC[C@H]([N+](=O)[O-])CC1: 0.1

**C11H22N2O2S2 (±0.3 kcal/mol)**

CC(C)[C@@]12CCN[C@@H]1CSCC[C@H]2S(N)(=O)=O: 0.0
CC(C)[C@@]12CCN[C@H]1CSCC[C@@H]2S(N)(=O)=O: 0.4
CC(C)[C@@]12CCN[C@H]1CSCC[C@H]2S(N)(=O)=O: 3.3
CC(C)[C@@]12CCN[C@@H]1CSCC[C@@H]2S(N)(=O)=O: 0.5

**C8H13NO (±0.2 kcal/mol)**

C=C[C@@H](O/C=C\N)C1CC1: 0.0
C=C[C@@H](O/C=C/N)C1CC1: 4.0

**C9H14FN3O3S (±0.3 kcal/mol)**

O=[N+]([O-])[C@@H]1C[C@@H]2CCNCS[C@@H]2[C@]1(F)/C=N/O: 2.0
O=[N+]([O-])[C@@H]1C[C@@H]2CCNCS[C@@H]2[C@@]1(F)/C=N/O: 0.1
O=[N+]([O-])[C@@H]1C[C@@H]2CCNCS[C@H]2[C@@]1(F)/C=N/O: 0.0
O=[N+]([O-])[C@@H]1C[C@H]2CCNCS[C@@H]2[C@@]1(F)/C=N\O: 0.4

**C18H20ClN3S2 (±0.3 kcal/mol)**

C#Cc1ccccc1SC[C@@H]1C[C@@H]2CN[C@H](Cl)N[C@@H]2S[C@H](C#N)C1: 1.0
C#Cc1ccccc1SC[C@@H]1C[C@@H]2CN[C@H](Cl)N[C@@H]2S[C@@H](C#N)C1: 0.0
C#Cc1ccccc1SC[C@@H]1C[C@@H]2CN[C@@H](Cl)N[C@H]2S[C@H](C#N)C1: 7.4
C#Cc1ccccc1SC[C@@H]1C[C@@H]2CN[C@@H](Cl)N[C@H]2S[C@@H](C#N)C1: 7.7

**C9H17NO3 (±0.2 kcal/mol)**

O=[N+]([O-])[C@@H]1CCC[C@@H](CCO)CC1: 0.0
O=[N+]([O-])[C@@H]1CCC[C@H](CCO)CC1: 0.0

**C12H12O2S (±0.7 kcal/mol)**

C=C[C@@H](S/C=C/c1ccccc1)C(=O)O: 5.9
C=C[C@@H](C#CC)OC(=O)Cc1cccs1: 44.5
O[C@@H](COc1ccccc1)c1cccs1: 6.3
C=C[C@@H](OC(=O)CC#CC)c1cccs1: 42.5
O=C(O)C[C@H]1C=C[C@@H](c2cccs2)C=C1: 0.0
C=C[C@@H](Oc1ccccc1)S/C=C/C=O: 33.8
C#CCC(=O)SCc1ccc(OC)cc1: 40.5
C=C[C@@H](S/C=C/C(=O)O)c1ccccc1: 3.8
C#CCCOC(=S)COc1ccccc1: 53.2
C#CCCC(=O)SCOc1ccccc1: 39.6
CC#CCC(=S)OCOc1ccccc1: 46.0
C#CC[C@@H](C=C)OC(=O)Cc1cccs1: 44.3

**C6H7NO3 (±0.2 kcal/mol)**

CO[C@@H]1C[C@@H](C#N)OC1=O: 0.0
CO[C@@H]1C[C@H](C#N)OC1=O: 0.8